**Calculated enthalpies of homolysis of CS(=O)CC(=O)OCC1CO1 (gas phase, 298.15 K, ±2 kJ/mol)**

bond: radicals formed; enthalpy of homolysis (kJ/mol)
- C-S: C[S]=O + [CH2]C(=O)OCC1CO1; 204
- C-S: [CH3] (methyl radical) + O=[S]CC(=O)OCC1CO1; 235
- C-O: CS(=O)CC([O])=O + [CH2]C1CO1; 370
- C-C: [CH2]S(C)=O + O=[C]OCC1CO1; 386
- C-H: CS(=O)[CH]C(=O)OCC1CO1 + [H] (hydrogen atom); 400
- C-C: [CH2]OC(=O)CS(C)=O + [CH]1CO1; 401
- C-H: CS(=O)CC(=O)O[CH]C1CO1 + [H] (hydrogen atom); 407
- C-O: CS(=O)C[C]=O + [O]CC1CO1; 422
- C-H: [CH2]S(=O)CC(=O)OCC1CO1 + [H] (hydrogen atom); 424
- C-H: CS(=O)CC(=O)OC[C]1CO1 + [H] (hydrogen atom); 425
- C-H: CS(=O)CC(=O)OCC1[CH]O1 + [H] (hydrogen atom); 433